# Computed bond lengths and angles (isolated molecules, atoms numbered as in the SMILES, hydrogens last)

## C[S@](=O)[SiH2]OCC#N

bond	length (Å)
C1-S2	1.806
S2=O3	1.512
S2-Si4	2.195
Si4-O5	1.632
O5-C6	1.420
C6-C7	1.471
C7#N8	1.156

angle	value (degrees)
C1-S2-O3	107.2
C1-S2-Si4	96.9
O3-S2-Si4	99.9
S2-Si4-O5	106.9
Si4-O5-C6	124.3
O5-C6-C7	110.7
C6-C7-N8	179.2

## C[S@](=O)[SiH2]OCCl

bond	length (Å)
C1-S2	1.806
S2=O3	1.511
S2-Si4	2.196
Si4-O5	1.634
O5-C6	1.398
C6-Cl7	1.790

angle	value (degrees)
C1-S2-O3	107.2
C1-S2-Si4	96.8
O3-S2-Si4	100.5
S2-Si4-O5	106.7
Si4-O5-C6	124.4
O5-C6-Cl7	110.9

## CSCO[SiH2]F

bond	length (Å)
C1-S2	1.802
S2-C3	1.791
C3-O4	1.416
O4-Si5	1.618
Si5-F6	1.588

angle	value (degrees)
C1-S2-C3	100.0
S2-C3-O4	114.5
C3-O4-Si5	126.8
O4-Si5-F6	111.4

## CSCO[SiH2]c1ccc(C)cc1

bond	length (Å)
C1-S2	1.801
S2-C3	1.801
C3-O4	1.406
O4-Si5	1.650
Si5-C6	1.856
C6:C7	1.400
C7:C8	1.388
C8:C9	1.396
C9-C10	1.502
C9:C11	1.393
C11:C12	1.391
C12:C6	1.399

angle	value (degrees)
C1-S2-C3	99.5
S2-C3-O4	115.0
C3-O4-Si5	124.2
O4-Si5-C6	113.7
Si5-C6-C7	122.3
Si5-C6-C12	120.0
C7-C6-C12	117.6
C6-C7-C8	121.1
C7-C8-C9	120.9
C8-C9-C10	120.6
C8-C9-C11	118.3
C10-C9-C11	121.1
C9-C11-C12	120.7
C11-C12-C6	121.3

## CSCO[SiH2]c1ccc([N+](=O)[O-])cc1

bond	length (Å)
C1-S2	1.801
S2-C3	1.799
C3-O4	1.409
O4-Si5	1.645
Si5-C6	1.866
C6:C7	1.401
C7:C8	1.389
C8:C9	1.385
C9-N10	1.470
N10=O11	1.222
N10-O12	1.222
C9:C13	1.386
C13:C14	1.389
C14:C6	1.400

angle	value (degrees)
C1-S2-C3	99.4
S2-C3-O4	114.8
C3-O4-Si5	123.6
O4-Si5-C6	112.8
Si5-C6-C7	119.8
Si5-C6-C14	121.8
C7-C6-C14	118.4
C6-C7-C8	121.4
C7-C8-C9	118.1
C8-C9-N10	118.7
C8-C9-C13	122.6
N10-C9-C13	118.7
C9-N10-O11	117.6
C9-N10-O12	117.6

## CSCO[SiH2]c1ccccc1

bond	length (Å)
C1-S2	1.801
S2-C3	1.800
C3-O4	1.406
O4-Si5	1.649
Si5-C6	1.858
C6:C7	1.401
C7:C8	1.391
C8:C9	1.390
C9:C10	1.392
C10:C11	1.390
C11:C6	1.400

angle	value (degrees)
C1-S2-C3	99.3
S2-C3-O4	115.0
C3-O4-Si5	124.2
O4-Si5-C6	113.4
Si5-C6-C7	119.9
Si5-C6-C11	122.0
C7-C6-C11	118.1
C6-C7-C8	121.1
C7-C8-C9	119.8
C8-C9-C10	119.9
C9-C10-C11	120.0
C10-C11-C6	121.0